# Conformers of CO/C(=C/c1ccc(F)cc1)C1CC1 (calculated, gas phase, atoms numbered as in the SMILES, hydrogens last, ±0.1 kcal/mol)

conformer: shape | ΔE (kcal/mol)
1: C1-O2-C3-C4 -3°; C3-C4-C5-C6 -45°; O2-C3-C12-C13 22° | 0.00
2: C1-O2-C3-C4 -3°; C3-C4-C5-C6 -37°; O2-C3-C12-C13 62° | 1.53
3: C1-O2-C3-C4 142°; C3-C4-C5-C6 36°; O2-C3-C12-C13 -57° | 4.36
4: C1-O2-C3-C4 149°; C3-C4-C5-C6 -39°; O2-C3-C12-C13 81° | 5.11